A relaxed molecule, calculated positions (Å). Atoms in no particular order

31
C13H14ClNOS
C -2.319 2.918 -1.917
C -3.189 2.422 -2.877
H 1.430 -4.529 1.533
C -2.911 1.237 -3.548
H -2.541 3.853 -1.424
H -0.478 2.628 -0.889
H 2.091 1.716 3.042
C -1.164 2.210 -1.611
H 2.665 -0.182 1.386
O 2.691 -2.393 0.705
C 0.779 -3.681 1.336
H 0.137 -1.402 2.244
H 0.324 -3.828 0.358
H -3.594 0.871 -4.300
H 1.883 -0.529 -0.767
C -1.751 0.545 -3.237
C 1.034 0.141 -0.820
H -0.005 -3.636 2.088
C 0.321 0.202 -1.957
S 0.737 1.036 0.654
Cl -4.635 3.296 -3.254
C -0.866 1.002 -2.253
H 1.540 0.755 5.199
C 1.448 0.167 4.298
C 1.619 -2.432 1.282
H -1.529 -0.377 -3.759
N 1.086 -1.346 1.918
H 1.123 -0.858 4.401
C 1.751 0.690 3.114
C 1.670 -0.042 1.808
H 0.652 -0.453 -2.755

Bonds of each atom but hydrogen, with their lengths:
C1: C2 1.387, H5 1.080, C8 1.389
C2: C1 1.387, C4 1.390, Cl21 1.731
C4: C2 1.390, H14 1.080, C16 1.386
C8: C1 1.389, H6 1.080, C22 1.400
O10: C25 1.218
C11: H3 1.087, H13 1.089, H18 1.087, C25 1.506
C16: C4 1.386, C22 1.400, H26 1.083
C17: H15 1.083, C19 1.343, S20 1.750
C19: C17 1.343, C22 1.462, H31 1.084
S20: C17 1.750, C30 1.834
Cl21: C2 1.731
C22: C8 1.400, C16 1.400, C19 1.462
C24: H23 1.080, H28 1.080, C29 1.329
C25: O10 1.218, C11 1.506, N27 1.367
N27: H12 1.005, C25 1.367, C30 1.433
C29: H7 1.083, C24 1.329, C30 1.499
C30: H9 1.090, S20 1.834, N27 1.433, C29 1.499

Double bonds: O10=C25, C17=C19, C24=C29
Aromatic bonds: C1:C2, C1:C8, C2:C4, C4:C16, C8:C22, C16:C22

C30 [C@@H]: H9, N27, S20 clockwise seen from C29
C17=C19 Z: S20 and C22 on the same side

SMILES: C=C[C@@H](NC(C)=O)S/C=C\c1ccc(Cl)cc1

Atoms in the order of the SMILES: C24, C29, C30, N27, C25, C11, O10, S20, C17, C19, C22, C8, C1, C2, Cl21, C4, C16